## Computed tautomers (gas phase, 298.15 K, ±0.014 to 0.03 eV)

tautomer A: tautomer B, ΔH (A to B) (eV), ΔG (A to B) (eV), B at equilibrium (%)
- CCCNC(=O)c1cccc(C(C)=O)c1: C=C(O)c1cccc(C(=O)NCCC)c1, 0.540, 0.552, <1
- CCCNC(=O)c1cccc(C(C)=O)c1: CCCN=C(O)c1cccc(C(C)=O)c1, 0.600, 0.601, <1
- CCCNC(=O)c1cccc(C(C)=O)c1: C=C(O)c1cccc(C(O)=NCCC)c1, 1.128, 1.153, <1
- C=CCC(C=C)NC=Cc1ccc(Cl)cc1: C=CCC(C=C)N=CCc1ccc(Cl)cc1, -0.032, -0.065, 93
- O=[N+]([O-])C1CCCC1CO: [O-][N+](O)=C1CCCC1CO, 0.426, 0.425, <1
- CNC(=O)C(N)N: CNC(O)C(=N)N, 0.600, 0.634, <1
- CNC(=O)C(N)N: CN=C(O)C(N)N, 0.558, 0.577, <1
- CNC(=O)C(N)N: CNC(O)=C(N)N, 1.115, 1.131, <1
- CC(C)(N)CC(=O)O: CC(C)(N)C=C(O)O, 0.897, 0.891, <1
- COc1cc(C(N)=O)on1: COc1cc(C(=N)O)on1, 0.524, 0.544, <1